## Calculated bonds broken and formed (isolated molecules, 298.15 K, bond dissociation enthalpies in kJ/mol, from a machine-learned potential, ±2 kJ/mol)

FC1COC(C(F)(F)F)C1 + ClCl → FC1COC(C(F)(F)F)C1Cl + Cl: ΔH -104.1 kJ/mol
  broken: C-H in FC1COC(C(F)(F)F)C1 427.1, Cl-Cl in ClCl 242.0
  formed: C-Cl in FC1COC(C(F)(F)F)C1Cl 342.1, H-Cl in Cl 431.1